## Proton affinities, computed (isolated molecules, 298.15 K, from a machine-learned potential, ±0.5 kcal/mol)

### COc1ncccc1C(F)(F)F

ion formed: atom; proton affinity (kcal/mol)
- COc1[nH+]cccc1C(F)(F)F: N; 211.9
- C[OH+]c1ncccc1C(F)(F)F: O; 181.9

### CC(=O)Oc1ccnc(F)c1

- CC(=O)Oc1cc[nH+]c(F)c1: N; 215.5
- CC(=[OH+])Oc1ccnc(F)c1: O; 187.5